Computed positions (Å), relaxed molecules. Atoms in the order of the SMILES, hydrogens last

atom x y z
C1 0.367 0.139 -3.853
C2 0.466 0.390 -2.541
C3 1.067 1.657 -2.008
C4 -0.024 -0.605 -1.575
O5 -0.556 -1.701 -2.104
C6 0.062 -0.428 -0.223
C7 -0.425 -1.436 0.686
O8 -0.948 -2.489 0.296
C9 -0.282 -1.181 2.170
C10 -0.888 0.128 2.596
C11 -0.347 0.878 3.726
O12 -0.093 1.298 2.381
H13 0.723 0.857 -4.577
H14 -0.069 -0.780 -4.213
H15 0.357 2.202 -1.388
H16 1.943 1.450 -1.394
H17 1.370 2.301 -2.831
H18 -0.834 -2.264 -1.338
H19 0.497 0.470 0.182
H20 -0.758 -2.007 2.696
H21 0.781 -1.167 2.422
H22 -1.936 0.267 2.351
H23 -0.992 1.535 4.293
H24 0.516 0.485 4.249

Bonds of each atom but hydrogen, with their lengths:
C1: C2 1.339, H13 1.080, H14 1.079
C2: C1 1.339, C3 1.500, C4 1.471
C3: C2 1.500, H15 1.089, H16 1.090, H17 1.088
C4: C2 1.471, O5 1.328, C6 1.366
O5: C4 1.328, H18 0.990
C6: C4 1.366, C7 1.442, H19 1.077
C7: C6 1.442, O8 1.239, C9 1.513
O8: C7 1.239
C9: C7 1.513, C10 1.504, H20 1.089, H21 1.093
C10: C9 1.504, C11 1.460, O12 1.431, H22 1.085
C11: C10 1.460, O12 1.432, H23 1.081, H24 1.083
O12: C10 1.431, C11 1.432

Double bonds: C1=C2, C4=C6, C7=O8

SMILES: C=C(C)/C(O)=C/C(=O)C[C@H]1CO1


atom x y z
C1 0.704 -0.215 3.323
C2 1.635 0.607 2.472
O3 2.755 0.238 2.194
C4 1.081 1.915 1.934
C5 0.152 1.626 0.778
C6 -1.196 1.972 0.826
C7 -2.030 1.677 -0.247
C8 -1.527 1.022 -1.364
C9 -0.181 0.654 -1.428
C10 0.360 -0.102 -2.601
P11 0.287 -1.962 -2.505
C12 0.987 -2.265 -0.836
C13 -1.488 -2.226 -2.118
C14 0.644 0.971 -0.350
H15 -0.266 -0.309 2.835
H16 0.542 0.296 4.274
H17 1.133 -1.195 3.505
H18 1.922 2.525 1.610
H19 0.536 2.441 2.718
H20 -1.589 2.482 1.696
H21 -3.072 1.961 -0.214
H22 -2.181 0.798 -2.198
H23 1.411 0.144 -2.763
H24 -0.174 0.170 -3.513
H25 0.926 -3.334 -0.631
H26 2.039 -1.980 -0.811
H27 0.456 -1.722 -0.054
H28 -1.814 -1.659 -1.245
H29 -2.101 -1.948 -2.975
H30 -1.642 -3.288 -1.928
H31 1.694 0.701 -0.384

Bonds of each atom but hydrogen, with their lengths:
C1: C2 1.506, H15 1.090, H16 1.092, H17 1.085
C2: C1 1.506, O3 1.212, C4 1.519
O3: C2 1.212
C4: C2 1.519, C5 1.511, H18 1.088, H19 1.090
C5: C4 1.511, C6 1.393, C14 1.394
C6: C5 1.393, C7 1.391, H20 1.082
C7: C6 1.391, C8 1.389, H21 1.081
C8: C7 1.389, C9 1.397, H22 1.083
C9: C8 1.397, C10 1.497, C14 1.394
C10: C9 1.497, P11 1.864, H23 1.091, H24 1.091
P11: C10 1.864, C12 1.835, C13 1.836
C12: P11 1.835, H25 1.090, H26 1.090, H27 1.090
C13: P11 1.836, H28 1.091, H29 1.090, H30 1.090
C14: C5 1.394, C9 1.394, H31 1.085

Double bond: C2=O3
Aromatic bonds: C5:C6, C5:C14, C6:C7, C7:C8, C8:C9, C9:C14

SMILES: CC(=O)Cc1cccc(CP(C)C)c1